Bond dissociation enthalpy by substituent, computed (gas phase, 298.15 K, machine-learned potential, ±2 kJ/mol)

substituent: molecule; product; bond dissociation enthalpy (kJ/mol)
- 2-thienyl: c1csc(C[SiH2]C2CO2)c1; [CH]([SiH2]C1CO1)c1cccs1 + [H]; 354
- methoxy: COC[SiH2]C1CO1; CO[CH][SiH2]C1CO1 + [H]; 377
- phenoxy: c1ccc(OC[SiH2]C2CO2)cc1; [CH](Oc1ccccc1)[SiH2]C1CO1 + [H]; 384
- cyano: N#CC[SiH2]C1CO1; N#C[CH][SiH2]C1CO1 + [H]; 392
- fluoromethyl: FCC[SiH2]C1CO1; FC[CH][SiH2]C1CO1 + [H]; 412
- H: C[SiH2]C1CO1; [CH2][SiH2]C1CO1 + [H]; 424

- aminomethyl: NCc1cccc([N+](=O)[O-])n1; NCc1c[c]cc([N+](=O)[O-])n1 + [H]; 472
- tert-butyl: CC(C)(C)c1cccc([N+](=O)[O-])n1; CC(C)(C)c1c[c]cc([N+](=O)[O-])n1 + [H]; 472
- benzyl: O=[N+]([O-])c1cccc(Cc2ccccc2)n1; O=[N+]([O-])c1c[c]cc(Cc2ccccc2)n1 + [H]; 472
- isopropyl: CC(C)c1cccc([N+](=O)[O-])n1; CC(C)c1c[c]cc([N+](=O)[O-])n1 + [H]; 472
- amino: Nc1cccc([N+](=O)[O-])n1; Nc1c[c]cc([N+](=O)[O-])n1 + [H]; 473
- H: 2-nitropyridine (O=[N+]([O-])c1ccccn1); O=[N+]([O-])c1c[c]ccn1 + [H]; 474
- acetyl: CC(=O)c1cccc([N+](=O)[O-])n1; CC(=O)c1c[c]cc([N+](=O)[O-])n1 + [H]; 474
- acetamido: CC(=O)Nc1cccc([N+](=O)[O-])n1; CC(=O)Nc1c[c]cc([N+](=O)[O-])n1 + [H]; 474
- mercapto: O=[N+]([O-])c1cccc(S)n1; O=[N+]([O-])c1c[c]cc(S)n1 + [H]; 474
- carbamoyl: NC(=O)c1cccc([N+](=O)[O-])n1; NC(=O)c1c[c]cc([N+](=O)[O-])n1 + [H]; 475
- carboxy: O=C(O)c1cccc([N+](=O)[O-])n1; O=C(O)c1c[c]cc([N+](=O)[O-])n1 + [H]; 476
- trifluoromethyl: O=[N+]([O-])c1cccc(C(F)(F)F)n1; O=[N+]([O-])c1c[c]cc(C(F)(F)F)n1 + [H]; 476

- tert-butyl: CC(C)(C)c1ccc2c(CO)c[nH]c2c1; CC(C)(C)c1c[c]c2c(CO)c[nH]c2c1 + [H]; 473
- ethyl: CCc1ccc2c(CO)c[nH]c2c1; CCc1c[c]c2c(CO)c[nH]c2c1 + [H]; 474
- methyl: Cc1ccc2c(CO)c[nH]c2c1; Cc1c[c]c2c(CO)c[nH]c2c1 + [H]; 474
- aminomethyl: NCc1ccc2c(CO)c[nH]c2c1; NCc1c[c]c2c(CO)c[nH]c2c1 + [H]; 475
- mercapto: OCc1c[nH]c2cc(S)ccc12; OCc1c[nH]c2cc(S)c[c]c12 + [H]; 476
- methoxy: COc1ccc2c(CO)c[nH]c2c1; COc1c[c]c2c(CO)c[nH]c2c1 + [H]; 476
- hydroxy: OCc1c[nH]c2cc(O)ccc12; OCc1c[nH]c2cc(O)c[c]c12 + [H]; 476
- acetoxy: CC(=O)Oc1ccc2c(CO)c[nH]c2c1; CC(=O)Oc1c[c]c2c(CO)c[nH]c2c1 + [H]; 477
- fluoro: OCc1c[nH]c2cc(F)ccc12; OCc1c[nH]c2cc(F)c[c]c12 + [H]; 477
- formyl: O=Cc1ccc2c(CO)c[nH]c2c1; O=Cc1c[c]c2c(CO)c[nH]c2c1 + [H]; 478
- methylsulfonyl: CS(=O)(=O)c1ccc2c(CO)c[nH]c2c1; CS(=O)(=O)c1c[c]c2c(CO)c[nH]c2c1 + [H]; 478
- nitro: O=[N+]([O-])c1ccc2c(CO)c[nH]c2c1; O=[N+]([O-])c1c[c]c2c(CO)c[nH]c2c1 + [H]; 479